Bonds broken and formed, calculated (isolated molecules, 298.15 K, bond dissociation enthalpies in kcal/mol, ±0.6 kcal/mol):

O=[N+]([O-])C1COC(OP(=O)(O)O)C1 + ClCl -> Cl + O=[N+]([O-])C1COC(OP(=O)(O)O)C1Cl: ΔH -26.0 kcal/mol
  broken: H-C in O=[N+]([O-])C1COC(OP(=O)(O)O)C1 100.9, Cl-Cl in ClCl 57.8
  formed: H-Cl in Cl 103.0, C-Cl in O=[N+]([O-])C1COC(OP(=O)(O)O)C1Cl 81.7

C=Cc1cccc(C(N)=O)c1 + CCl -> CC=Cc1cccc(C(N)=O)c1 + Cl: ΔH -10.2 kcal/mol
  broken: C-H in C=Cc1cccc(C(N)=O)c1 110.9, C-Cl in CCl 83.6
  formed: C-C in CC=Cc1cccc(C(N)=O)c1 101.7, H-Cl in Cl 103.0

CSc1cc(N(C)C)ccn1 + CCl -> C + CN(C)c1ccnc(SCCl)c1: ΔH -2.6 kcal/mol
  broken: H-C in CSc1cc(N(C)C)ccn1 94.4, C-Cl in CCl 83.6
  formed: H-C in C 104.7, C-Cl in CN(C)c1ccnc(SCCl)c1 75.9